## Heats of reaction, calculated (gas phase, 298.15 K, ±3 kJ/mol)

reaction,heat of reaction (kJ/mol)
C=CCCc1cccc(C=O)c1 + C#N = C=CCCc1cccc(C(O)C#N)c1,-37
C=CCCc1cccc(C=O)c1 + O = CC(O)CCc1cccc(C=O)c1,-56
C=CCCc1cccc(C=O)c1 + Br = CC(Br)CCc1cccc(C=O)c1,-88
C=CCCc1cccc(C=O)c1 + Cl = O=Cc1cccc(CCCCCl)c1,-63
C=CCCc1cccc(Cl)c1 + O[N+](=O)[O-] = C=CCCc1cc(Cl)ccc1[N+](=O)[O-] + O,-116
C=CCCc1cccc(Cl)c1 + ClCl = C=CC(Cl)Cc1cccc(Cl)c1 + Cl,-128
C=CCCc1cccc(Cl)c1 + ClCl = C=CCCc1cc(Cl)ccc1Cl + Cl,-124
C=CCCc1cccc(Cl)c1 + Br = CC(Br)CCc1cccc(Cl)c1,-88
C=CCCc1cccc(N(C)C)c1 + ClCl = C=CCCc1cc(Cl)cc(N(C)C)c1 + Cl,-127
C=CCCc1cccc(N(C)C)c1 + O[N+](=O)[O-] = C=CCCc1cc(N(C)C)ccc1[N+](=O)[O-] + O,-130
C=CCCc1cccc(N(C)C)c1 + Br = CC(Br)CCc1cccc(N(C)C)c1,-91
C=CCCc1cccc(N(C)C)c1 + O = CC(O)CCc1cccc(N(C)C)c1,-55
C=CCCc1cccc(NC(C)=O)c1 + [H][H] = CCCCc1cccc(NC(C)=O)c1,-127
C=CCCc1cccc(NC(C)=O)c1 + Br = CC(=O)Nc1cccc(CCCCBr)c1,-73
C=CCCc1cccc(NC(C)=O)c1 + ClCl = C=CCCc1cccc(NC(C)=O)c1Cl + Cl,-128
C=CCCc1cccc(NC(C)=O)c1 + C = C=CCC + CC(=O)Nc1cccc(C)c1,13